Vibrations, calculated (isolated molecules, harmonic)

CC(C)(C)CC(O)(O)c1ccc(Cl)cc1, C12H17ClO2

Frequencies (harmonic, cm-1): 36, 48, 69, 126, 160, 172, 219, 246, 256, 268, 291, 300, 309, 314, 327, 335, 375, 387, 410, 418, 419, 467, 490, 520, 535, 630, 640, 652, 744, 763, 787, 847, 851, 889, 934, 952, 956, 962, 974, 991, 997, 1035, 1038, 1067, 1077, 1108, 1120, 1130, 1191, 1197, 1212, 1240, 1293, 1307, 1315, 1328, 1350, 1380, 1401, 1405, 1423, 1432, 1438, 1478, 1486, 1488, 1492, 1512, 1514, 1524, 1532, 1621, 1647, 3011, 3022, 3027, 3032, 3073, 3094, 3096, 3100, 3105, 3129, 3132, 3192, 3206, 3213, 3224, 3804, 3823
Zero-point energy: 707 kJ/mol
Entropy at 298.15 K (vibrations below 60 cm^-1 counted as 60): 512.9 J/(mol K)
Rotational constants (GHz): 0.926, 0.302, 0.274

CC(=O)Oc1ccc(N)nc1, C7H8N2O2

Frequencies (harmonic, cm-1): 37, 58, 81, 100, 182, 318, 332, 357, 375, 432, 439, 511, 517, 584, 600, 648, 668, 755, 805, 832, 873, 920, 952, 971, 1028, 1039, 1071, 1089, 1151, 1249, 1253, 1289, 1337, 1343, 1409, 1440, 1481, 1488, 1533, 1628, 1641, 1668, 1820, 3067, 3144, 3184, 3185, 3194, 3220, 3582, 3698
Zero-point energy: 386 kJ/mol
Entropy at 298.15 K (vibrations below 60 cm^-1 counted as 60): 421.0 J/(mol K)
Rotational constants (GHz): 3.649, 0.585, 0.538